## Conformers (calculated, gas phase, atoms numbered as in the SMILES, hydrogens last, machine-learned potential, ±0.1 kcal/mol)

### CS(=O)(=O)[C@@H]1CCCS[C@@H](/N=C\Nc2c([N+](=O)[O-])noc2Cl)C1

conformer,shape,ΔE (kcal/mol)
1,C1-S2-C5-C6 -56°; S9-C10-N11-C12 -71°; N11-C12-N13-C14 178°; C12-N13-C14-C15 -146°; C14-C15-N16-O17 170°; hydrogen bond N13-H···O18 2.13 Å,0.00
2,C1-S2-C5-C6 -167°; S9-C10-N11-C12 -146°; N11-C12-N13-C14 171°; C12-N13-C14-C15 -142°; C14-C15-N16-O17 -11°; hydrogen bond N13-H···O17 2.11 Å,0.83
3,C1-S2-C5-C6 -166°; S9-C10-N11-C12 -68°; N11-C12-N13-C14 169°; C12-N13-C14-C15 66°; C14-C15-N16-O17 -13°,1.90

### C=C(CO/C=C/CN)c1ccncc1

conformer,shape,ΔE (kcal/mol)
1,C1-C2-C3-O4 126°; C2-C3-O4-C5 178°; C3-O4-C5-C6 0°; C5-C6-C7-N8 -120°; C6-C7-N8-H23 64°,0.00
2,C1-C2-C3-O4 126°; C2-C3-O4-C5 177°; C3-O4-C5-C6 2°; C5-C6-C7-N8 120°; C6-C7-N8-H23 177°,0.01
3,C1-C2-C3-O4 4°; C2-C3-O4-C5 -178°; C3-O4-C5-C6 -1°; C5-C6-C7-N8 -120°; C6-C7-N8-H23 -176°,0.15
4,C1-C2-C3-O4 2°; C2-C3-O4-C5 -179°; C3-O4-C5-C6 -1°; C5-C6-C7-N8 119°; C6-C7-N8-H23 178°,0.22
5,C1-C2-C3-O4 -126°; C2-C3-O4-C5 -177°; C3-O4-C5-C6 -1°; C5-C6-C7-N8 116°; C6-C7-N8-H23 -52°,0.33

### C=C(CO/C=C\CN)c1ccncc1

conformer,shape,ΔE (kcal/mol)
1,C1-C2-C3-O4 -134°; C2-C3-O4-C5 62°; C3-O4-C5-C6 -141°; C5-C6-C7-N8 120°; C6-C7-N8-H23 177°,0.00
2,C1-C2-C3-O4 -112°; C2-C3-O4-C5 64°; C3-O4-C5-C6 -152°; C5-C6-C7-N8 105°; C6-C7-N8-H23 -55°,1.26
3,C1-C2-C3-O4 133°; C2-C3-O4-C5 -64°; C3-O4-C5-C6 142°; C5-C6-C7-N8 109°; C6-C7-N8-H23 60°,1.59
4,C1-C2-C3-O4 128°; C2-C3-O4-C5 154°; C3-O4-C5-C6 -150°; C5-C6-C7-N8 128°; C6-C7-N8-H23 -68°,2.19
5,C1-C2-C3-O4 -129°; C2-C3-O4-C5 -175°; C3-O4-C5-C6 158°; C5-C6-C7-N8 -124°; C6-C7-N8-H23 56°,2.62